## Calculated reaction energies (gas phase, 298.15 K, ±0.6 kcal/mol)

reaction	heat of reaction (kcal/mol)	ΔG (kcal/mol)
C=CCNCO + Br (hydrogen bromide) → CC(Br)CNCO	-20.6	-10.1
Clc1cnccc1C1CC1 + ClCl (chlorine) → Clc1cnccc1C1(Cl)CC1 + Cl (hydrogen chloride)	-27.3	-26.4